**Isomers, computed (gas phase, 298.15 K, machine-learned potential, ±0.2 kcal/mol)**

C8H14Si

isomer                        relative enthalpy (kcal/mol)
C#C[C@H]1CC[C@H]([SiH3])CC1   0.0
C#C[C@H]1CC[C@@H]([SiH3])CC1  0.2

C8H16N2O2S2

isomer                              relative enthalpy (kcal/mol)
OCCN1CN[C@@H]2CC[C@H](O)S[C@@]21S   0.0
OCCN1CN[C@@H]2CC[C@@H](O)S[C@@]21S  1.9
OCCN1CN[C@@H]2CC[C@H](O)S[C@]21S    3.2
OCCN1CN[C@@H]2CC[C@@H](O)S[C@]21S   3.4